Calculated conformers of NC[C@H](CO)NC(=O)c1ccccc1 (isolated molecules, atoms numbered as in the SMILES, hydrogens last, machine-learned potential, ±0.004 eV)

conformer: shape | ΔE (eV)
1: H15-N1-C2-C3 -168°; N1-C2-C3-C4 60°; C2-C3-C4-O5 -72°; C3-C4-O5-H22 52°; C2-C3-N6-C7 -80°; hydrogen bond O5-H···N1 2.00 Å | 0.000
2: H15-N1-C2-C3 73°; N1-C2-C3-C4 172°; C2-C3-C4-O5 151°; C3-C4-O5-H22 56°; C2-C3-N6-C7 178°; hydrogen bond O5-H···O8 1.84 Å; hydrogen bond N6-H···N1 2.18 Å | 0.033
3: H15-N1-C2-C3 -170°; N1-C2-C3-C4 170°; C2-C3-C4-O5 -62°; C3-C4-O5-H22 -61°; C2-C3-N6-C7 -163° | 0.116
4: H15-N1-C2-C3 163°; N1-C2-C3-C4 68°; C2-C3-C4-O5 60°; C3-C4-O5-H22 77°; C2-C3-N6-C7 -158° | 0.116
5: H15-N1-C2-C3 176°; N1-C2-C3-C4 -55°; C2-C3-C4-O5 -63°; C3-C4-O5-H22 81°; C2-C3-N6-C7 -85° | 0.158